## Tautomeric equilibria (computed, isolated molecules, 298.15 K, ±0.4 kcal/mol)

tautomer A: tautomer B; ΔH (A to B) (kcal/mol); ΔG (A to B) (kcal/mol)
C=CCOC=CC(=N)O: C=CCOC=CC(N)=O; -11.1; -11.8
N=c1cc(O)cco1: Nc1cc(=O)cco1; -8.3; -8.4
N=C1CC(=O)C=CO1: Nc1cc(=O)cco1; -6.3; -6.1